C58 fullerenes with a closed shell (±0.17 eV), calculated

cage          pairs of pentagons that share an edge  roundness (shortest over longest axis)  energy above the lowest C58 cage with a closed shell (eV)
C58 no. 1019  6                                      0.81                                    1.93
C58 no. 410   6                                      0.73                                    1.53
C58 no. 4     13                                     0.55                                    8.43
C58 no. 1172  6                                      0.80                                    2.13
C58 no. 1060  6                                      0.74                                    2.47
C58 no. 1112  7                                      0.77                                    3.06
C58 no. 426   10                                     0.66                                    6.26
C58 no. 521   8                                      0.69                                    4.18
C58 no. 428   9                                      0.73                                    4.29
C58 no. 448   11                                     0.69                                    6.47
C58 no. 715   8                                      0.70                                    4.71
C58 no. 432   9                                      0.72                                    4.50
C58 no. 731   10                                     0.65                                    5.98
C58 no. 1053  7                                      0.69                                    3.55
C58 no. 896   5                                      0.77                                    0.58
C58 no. 691   9                                      0.70                                    5.39
C58 no. 1160  6                                      0.77                                    2.42
C58 no. 317   9                                      0.72                                    4.75
C58 no. 550   8                                      0.75                                    4.36
C58 no. 623   7                                      0.81                                    2.91
C58 no. 2     13                                     0.51                                    8.64
C58 no. 540   7                                      0.73                                    3.28
C58 no. 872   7                                      0.65                                    4.23
C58 no. 515   8                                      0.69                                    3.85
C58 no. 595   7                                      0.74                                    3.10
C58 no. 75    9                                      0.65                                    4.75
C58 no. 1061  6                                      0.74                                    2.26
C58 no. 502   9                                      0.76                                    4.19
C58 no. 449   9                                      0.77                                    4.07
C58 no. 137   10                                     0.68                                    5.40

* * *

cage: C58 no. 616, C58 no. 1182, C58 no. 543, C58 no. 619, C58 no. 501, C58 no. 1166, C58 no. 1069, C58 no. 856, C58 no. 407, C58 no. 877, C58 no. 668, C58 no. 512, C58 no. 320, C58 no. 686, C58 no. 787, C58 no. 154, C58 no. 237, C58 no. 851, C58 no. 38, C58 no. 16
pairs of pentagons that share an edge: 6, 6, 7, 7, 8, 7, 7, 7, 9, 8, 9, 8, 9, 8, 9, 11, 10, 10, 14, 14
roundness (shortest over longest axis): 0.79, 0.89, 0.77, 0.82, 0.79, 0.85, 0.78, 0.69, 0.73, 0.70, 0.78, 0.68, 0.69, 0.68, 0.64, 0.69, 0.59, 0.59, 0.50, 0.49
energy above the lowest C58 cage with a closed shell (eV): 1.80, 1.84, 2.69, 2.72, 2.91, 2.91, 3.56, 3.67, 4.04, 4.16, 4.41, 4.53, 4.54, 4.66, 5.43, 5.74, 6.38, 8.41, 10.16, 10.26

* * *

Isomers of C56 with a closed shell (machine-learned potential, ±0.17 eV)

| cage | pairs of pentagons that share an edge | roundness (shortest over longest axis) | energy above the lowest C56 cage with a closed shell (eV) |
| --- | --- | --- | --- |
| C56 no. 864 | 4 | 0.84 | 0.02 |
| C56 no. 641 | 6 | 0.72 | 2.69 |
| C56 no. 554 | 7 | 0.76 | 3.06 |
| C56 no. 740 | 7 | 0.78 | 3.43 |
| C56 no. 643 | 7 | 0.73 | 3.51 |
| C56 no. 242 | 8 | 0.69 | 3.83 |
| C56 no. 557 | 9 | 0.78 | 4.42 |
| C56 no. 600 | 8 | 0.71 | 4.50 |
| C56 no. 411 | 8 | 0.70 | 4.56 |
| C56 no. 535 | 8 | 0.75 | 4.58 |
| C56 no. 758 | 8 | 0.70 | 4.84 |
| C56 no. 230 | 9 | 0.67 | 5.18 |
| C56 no. 274 | 9 | 0.67 | 5.21 |
| C56 no. 79 | 9 | 0.67 | 5.36 |
| C56 no. 166 | 10 | 0.70 | 5.47 |
| C56 no. 594 | 9 | 0.71 | 5.81 |
| C56 no. 174 | 10 | 0.71 | 5.89 |
| C56 no. 192 | 10 | 0.59 | 6.52 |
| C56 no. 708 | 9 | 0.64 | 7.28 |
| C56 no. 47 | 13 | 0.52 | 9.17 |